**Bonds broken and formed, computed (isolated molecules, 298.15 K, bond dissociation enthalpies in kJ/mol, ±3 kJ/mol)**

CC(=O)OCOC(=O)CP(=O)(O)O + Cl -> O=C(CP(=O)(O)O)OCCl + CC(=O)O: ΔH 22 kJ/mol
  broken: C-O in CC(=O)OCOC(=O)CP(=O)(O)O 391, Cl-H in Cl 431
  formed: C-Cl in O=C(CP(=O)(O)O)OCCl 343, O-H in CC(=O)O 457

C=Cc1ccc2cccc(C(=O)O)c2c1 + Cl -> O=C(O)Cl + C=Cc1ccc2ccccc2c1: ΔH 44 kJ/mol
  broken: C-C in C=Cc1ccc2cccc(C(=O)O)c2c1 438, Cl-H in Cl 431
  formed: C-Cl in O=C(O)Cl 352, C-H in C=Cc1ccc2ccccc2c1 473